**Calculated conformers (gas phase, atoms numbered as in the SMILES, hydrogens last, from a machine-learned potential, ±0.1 kcal/mol)**

C=C(C)CC(=O)c1ccc([N+](=O)[O-])cc1

conformer,shape,ΔE (kcal/mol)
1,C1-C2-C4-C5 130°; C2-C4-C5-O6 105°; C4-C5-C7-C8 179°; C9-C10-N11-O12 1°,0.00
2,C1-C2-C4-C5 111°; C2-C4-C5-O6 -3°; C4-C5-C7-C8 179°; C9-C10-N11-O12 -179°,0.37
3,C1-C2-C4-C5 12°; C2-C4-C5-O6 -103°; C4-C5-C7-C8 -3°; C9-C10-N11-O12 -179°,0.48

C=C(C)CC(=O)c1ccccc1

conformer,shape,ΔE (kcal/mol)
1,C1-C2-C4-C5 130°; C2-C4-C5-O6 103°; C4-C5-C7-C8 178°,0.00
2,C1-C2-C4-C5 -130°; C2-C4-C5-O6 -105°; C4-C5-C7-C8 6°,0.02
3,C1-C2-C4-C5 -111°; C2-C4-C5-O6 4°; C4-C5-C7-C8 0°,0.23